## Bond lengths and angles of CS(=O)(=O)[C@@H](Br)[C@@H]1S[C@@H](C(F)F)[C@@H](/N=N/c2cccs2)[C@H]1C#N (computed, gas phase, atoms numbered as in the SMILES, hydrogens last)

| bond | length (Å) |
| --- | --- |
| C1-S2 | 1.763 |
| S2=O3 | 1.434 |
| S2=O4 | 1.428 |
| S2-C5 | 1.811 |
| C5-Br6 | 1.930 |
| C5-C7 | 1.520 |
| C7-S8 | 1.821 |
| S8-C9 | 1.824 |
| C9-C10 | 1.511 |
| C10-F11 | 1.358 |
| C10-F12 | 1.357 |
| C9-C13 | 1.530 |
| C13-N14 | 1.462 |
| N14=N15 | 1.252 |
| N15-C16 | 1.397 |
| C16:C17 | 1.377 |
| C17:C18 | 1.410 |
| C18:C19 | 1.374 |
| C19:S20 | 1.701 |
| C13-C21 | 1.533 |
| C21-C22 | 1.462 |
| C22#N23 | 1.156 |
| C21-C7 | 1.535 |
| S20:C16 | 1.717 |
| C1-H24 | 1.085 |
| C1-H25 | 1.086 |
| C1-H26 | 1.088 |
| C5-H27 | 1.093 |
| C7-H28 | 1.090 |
| C9-H29 | 1.090 |
| C10-H30 | 1.087 |
| C13-H31 | 1.091 |
| C17-H32 | 1.078 |
| C18-H33 | 1.078 |
| C19-H34 | 1.077 |
| C21-H35 | 1.093 |

| angle | value (degrees) |
| --- | --- |
| C1-S2-O3 | 108.6 |
| C1-S2-O4 | 108.3 |
| C1-S2-C5 | 107.0 |
| O3-S2-O4 | 120.7 |
| O3-S2-C5 | 104.8 |
| O4-S2-C5 | 106.6 |
| S2-C5-Br6 | 111.3 |
| S2-C5-C7 | 114.3 |
| Br6-C5-C7 | 114.4 |
| C5-C7-S8 | 115.2 |
| C5-C7-C21 | 112.6 |
| S8-C7-C21 | 104.4 |
| C7-S8-C9 | 94.1 |
| S8-C9-C10 | 110.0 |